Calculated interaction energies (gas phase, molecules kept rigid in the shapes that they have in contact, zero with the same shapes far apart, machine-learned potential, ±0.1 kcal/mol):

OC=O and CCl, H···Cl:

distance (Å): interaction energy (kcal/mol)
1.91: -1.8
2.11: -5.2
2.31: -5.9
2.51: -5.5
2.71: -4.8
3.01: -3.6
3.31: -2.7
3.81: -1.6
4.31: -1.0
5.31: -0.5
6.31: -0.3
8.31: -0.1

CSBCCN and N#Cc1ccccc1, S···C:

3.42: -1.7
3.62: -3.1
3.82: -3.4
4.02: -3.3
4.22: -2.9
4.52: -2.2
4.82: -1.7
5.32: -1.0
5.82: -0.7
6.82: -0.3
7.82: -0.2
9.82: -0.1

CSC[SiH3] and Br, S···Br:

3.19: -2.8
3.39: -6.1
3.59: -6.9
3.79: -6.5
3.99: -5.6
4.29: -4.2
4.59: -3.0
5.09: -1.7
5.59: -1.0
6.59: -0.4
7.59: -0.1
9.59: 0.0

c1cc[nH+]cc1 and F, H···F:

1.49: -4.9
1.69: -9.0
1.89: -9.9
2.09: -9.5
2.29: -8.6
2.59: -7.3
2.89: -6.1
3.39: -4.7
3.89: -3.8
4.89: -2.6
5.89: -1.9
7.89: -1.1